A distorted molecule: calculated positions (Å) and forces (kcal/mol/Å, ±0.2); atoms in the order of the SMILES, hydrogens last

COCC[C@H](O)[C@@H](O)[N+](=O)[O-]

Energy above the relaxed shape: 166.6 kcal/mol

Positions:
C1 -1.922 2.600 -1.156
O2 -1.084 1.707 -0.355
C3 0.083 1.315 -1.264
C4 1.012 0.370 -0.315
C5 0.186 -0.770 0.184
O6 -0.567 -0.406 1.196
C7 1.306 -1.764 1.049
O8 1.768 -1.096 1.942
N9 0.616 -3.052 1.162
O10 0.056 -3.126 2.452
O11 0.334 -3.679 0.311
H12 -2.501 1.759 -2.007
H13 -1.552 3.428 -1.698
H14 -2.855 2.664 -0.372
H15 -0.428 0.571 -2.094
H16 0.403 2.047 -1.671
H17 1.385 0.825 0.400
H18 1.694 -0.043 -1.116
H19 -0.258 -1.506 -0.562
H20 -1.256 0.192 0.993
H21 2.070 -2.130 0.364
H22 0.970 -0.652 2.675

Forces:
C1 -123.1 -141.8 36.2
O2 43.3 38.8 -68.8
C3 -154.0 -289.0 150.0
C4 -100.1 -78.0 -247.2
C5 65.8 -82.0 -25.7
O6 -39.5 -8.1 74.4
C7 -64.2 -45.9 -220.2
O8 10.5 122.6 245.9
N9 -36.6 140.2 341.9
O10 44.0 -9.3 -92.5
O11 -48.4 -147.7 -198.2
H12 40.2 61.7 42.8
H13 16.7 20.7 2.7
H14 52.1 24.8 -51.2
H15 31.0 42.1 41.5
H16 105.7 215.1 -110.6
H17 89.5 100.3 147.4
H18 1.7 10.9 30.4
H19 4.2 31.4 10.9
H20 -19.4 25.7 -16.3
H21 12.8 18.4 -11.3
H22 67.8 -51.0 -82.2